**Conformers, calculated (isolated molecules, atoms numbered as in the SMILES, hydrogens last, ±0.1 kcal/mol)**

CSc1ccc(S(C)(=O)=O)[nH]1:

conformer: shape | relative energy (kcal/mol)
1: C1-S2-C3-C4 91°; C5-C6-S7-C8 81° | 0.00
2: C1-S2-C3-C4 96°; C5-C6-S7-C8 -82° | 0.30

CC(=O)CN(C=O)C[C@H]1CO1:

1: C1-C2-C4-N5 -152°; C2-C4-N5-C6 -72°; C4-N5-C6-O7 174°; C4-N5-C8-C9 -73°; N5-C8-C9-C10 -29° | 0.00
2: C1-C2-C4-N5 173°; C2-C4-N5-C6 -86°; C4-N5-C6-O7 -8°; C4-N5-C8-C9 70°; N5-C8-C9-C10 -148° | 0.17
3: C1-C2-C4-N5 -171°; C2-C4-N5-C6 76°; C4-N5-C6-O7 5°; C4-N5-C8-C9 56°; N5-C8-C9-C10 -148° | 0.17
4: C1-C2-C4-N5 -160°; C2-C4-N5-C6 -110°; C4-N5-C6-O7 176°; C4-N5-C8-C9 55°; N5-C8-C9-C10 -145° | 0.50
5: C1-C2-C4-N5 172°; C2-C4-N5-C6 103°; C4-N5-C6-O7 -179°; C4-N5-C8-C9 -87°; N5-C8-C9-C10 -28° | 0.90

CC[C@H]1C[C@](CCCc2nnc[nH]2)(NC(C)=O)c2ccccc21:

1: C1-C2-C3-C4 -63°; C4-C5-C6-C7 -72°; C5-C6-C7-C8 -179°; C6-C7-C8-C9 64°; C7-C8-C9-N10 -168°; hydrogen bond N13-H···O17 1.87 Å | 0.00
2: C1-C2-C3-C4 -62°; C4-C5-C6-C7 -62°; C5-C6-C7-C8 -89°; C6-C7-C8-C9 -65°; C7-C8-C9-N10 -91°; hydrogen bond N13-H···O17 1.87 Å | 0.03
3: C1-C2-C3-C4 70°; C4-C5-C6-C7 164°; C5-C6-C7-C8 67°; C6-C7-C8-C9 58°; C7-C8-C9-N10 -88°; hydrogen bond N14-H···N10 2.04 Å | 1.75
4: C1-C2-C3-C4 62°; C4-C5-C6-C7 -58°; C5-C6-C7-C8 171°; C6-C7-C8-C9 -68°; C7-C8-C9-N10 -18° | 5.01

CC[C@H]1C[C@@](CCCc2nnc[nH]2)(NC(C)=O)c2ccccc21:

1: C1-C2-C3-C4 62°; C4-C5-C6-C7 -177°; C5-C6-C7-C8 -85°; C6-C7-C8-C9 -67°; C7-C8-C9-N10 -94°; hydrogen bond N13-H···O17 1.87 Å | 0.00
2: C1-C2-C3-C4 62°; C4-C5-C6-C7 -51°; C5-C6-C7-C8 -154°; C6-C7-C8-C9 64°; C7-C8-C9-N10 -136° | 4.02
3: C1-C2-C3-C4 159°; C4-C5-C6-C7 51°; C5-C6-C7-C8 62°; C6-C7-C8-C9 62°; C7-C8-C9-N10 -85°; hydrogen bond N14-H···N10 2.00 Å | 4.36
4: C1-C2-C3-C4 62°; C4-C5-C6-C7 80°; C5-C6-C7-C8 -70°; C6-C7-C8-C9 -52°; C7-C8-C9-N10 121° | 5.09
5: C1-C2-C3-C4 -60°; C4-C5-C6-C7 -155°; C5-C6-C7-C8 132°; C6-C7-C8-C9 -61°; C7-C8-C9-N10 116° | 5.25

CC(C)(C)[C@H]1CCc2ccc(CCCc3ccccc3)cc21:

1: C1-C2-C5-C6 -175°; C10-C11-C12-C13 -116°; C11-C12-C13-C14 60°; C12-C13-C14-C15 61°; C13-C14-C15-C16 -115° | 0.00
2: C1-C2-C5-C6 68°; C10-C11-C12-C13 114°; C11-C12-C13-C14 -60°; C12-C13-C14-C15 178°; C13-C14-C15-C16 -81° | 0.01
3: C1-C2-C5-C6 67°; C10-C11-C12-C13 -78°; C11-C12-C13-C14 -63°; C12-C13-C14-C15 -178°; C13-C14-C15-C16 -91° | 0.53
4: C1-C2-C5-C6 67°; C10-C11-C12-C13 -90°; C11-C12-C13-C14 180°; C12-C13-C14-C15 63°; C13-C14-C15-C16 -105° | 0.53
5: C1-C2-C5-C6 -74°; C10-C11-C12-C13 -74°; C11-C12-C13-C14 -62°; C12-C13-C14-C15 -59°; C13-C14-C15-C16 -55° | 0.58

CC(=O)c1n[nH]c(P(C)C)n1:

1: C1-C2-C4-N5 0°; N6-C7-P8-C9 130° | 0.00
2: C1-C2-C4-N5 -179°; N6-C7-P8-C9 -130° | 0.34
3: C1-C2-C4-N5 -178°; N6-C7-P8-C9 -127° | 0.35
4: C1-C2-C4-N5 -1°; N6-C7-P8-C9 -137° | 1.73